## Reaction energies (calculated, isolated molecules, 298.15 K, ±0.03 eV)

reaction: type | heat of reaction (eV)
BrC1CCCCCO1 + ClCl -> ClC1CCCOC(Br)C1 + Cl: chlorination of a saturated carbon | -1.315
BrC1CCCN1 -> C1=CNCC1 + Br: loss of hydrogen bromide | 0.846
BrC1CCc2nnccc2C1 + ClCl -> Clc1cnnc2c1CC(Br)CC2 + Cl: chlorination of the aromatic ring | -1.270
BrC1CNCC2CCCCC12 + Cl -> ClC1CNCC2CCCCC12 + Br: exchange of bromine for chlorine | 0.164